# Calculated tautomeric equilibria (isolated molecules, 298.15 K, ±0.3 to 0.7 kcal/mol)

{"tautomer_a": "NC(=O)C=NC(=O)Cc1ccc(F)cc1", "tautomer_b": "N=C(O)C=NC(=O)Cc1ccc(F)cc1", "delta_h_a_to_b_kcal_per_mol": 11.5, "delta_g_a_to_b_kcal_per_mol": 12.2, "b_at_equilibrium": "<1"}
{"tautomer_a": "NC(=O)C=NC(=O)Cc1ccc(F)cc1", "tautomer_b": "NC(=O)C=NC(O)=Cc1ccc(F)cc1", "delta_h_a_to_b_kcal_per_mol": 8.2, "delta_g_a_to_b_kcal_per_mol": 8.7, "b_at_equilibrium": "<1"}
{"tautomer_a": "NC(=O)C=NC(=O)Cc1ccc(F)cc1", "tautomer_b": "N=C(O)C=NC(O)=Cc1ccc(F)cc1", "delta_h_a_to_b_kcal_per_mol": 18.7, "delta_g_a_to_b_kcal_per_mol": 19.8, "b_at_equilibrium": "<1"}
{"tautomer_a": "O=C(O)CC(O)S", "tautomer_b": "OC(O)=CC(O)S", "delta_h_a_to_b_kcal_per_mol": 21.9, "delta_g_a_to_b_kcal_per_mol": 21.7, "b_at_equilibrium": "<1"}
{"tautomer_a": "CC(=O)NC(CCO)C(=O)NCS(C)(=O)=O", "tautomer_b": "CC(=O)NC(CCO)=C(O)NCS(C)(=O)=O", "delta_h_a_to_b_kcal_per_mol": 21.6, "delta_g_a_to_b_kcal_per_mol": 22.1, "b_at_equilibrium": "<1"}
{"tautomer_a": "CC(=O)NC(CCO)C(=O)NCS(C)(=O)=O", "tautomer_b": "CC(O)=NC(CCO)=C(O)NCS(C)(=O)=O", "delta_h_a_to_b_kcal_per_mol": 33.6, "delta_g_a_to_b_kcal_per_mol": 35.6, "b_at_equilibrium": "<1"}
{"tautomer_a": "CC(=O)NC(CCO)C(=O)NCS(C)(=O)=O", "tautomer_b": "CC(=O)NC(CCO)C(O)=NCS(C)(=O)=O", "delta_h_a_to_b_kcal_per_mol": 15.3, "delta_g_a_to_b_kcal_per_mol": 15.6, "b_at_equilibrium": "<1"}
{"tautomer_a": "CC(=O)NC(CCO)C(=O)NCS(C)(=O)=O", "tautomer_b": "CC(O)=NC(CCO)C(O)=NCS(C)(=O)=O", "delta_h_a_to_b_kcal_per_mol": 27.5, "delta_g_a_to_b_kcal_per_mol": 28.6, "b_at_equilibrium": "<1"}
{"tautomer_a": "O=C(Cc1ccccc1)NCO", "tautomer_b": "OCNC(O)=Cc1ccccc1", "delta_h_a_to_b_kcal_per_mol": 22.7, "delta_g_a_to_b_kcal_per_mol": 22.8, "b_at_equilibrium": "<1"}
{"tautomer_a": "O=C(Cc1ccccc1)NCO", "tautomer_b": "OCN=C(O)Cc1ccccc1", "delta_h_a_to_b_kcal_per_mol": 14.9, "delta_g_a_to_b_kcal_per_mol": 15.1, "b_at_equilibrium": "<1"}